Computed conformers (isolated molecules, atoms numbered as in the SMILES, hydrogens last, machine-learned potential, ±0.1 kcal/mol)

C1CS[C@@H]2CCNC[C@@H]2C1

{"conformer": "1", "shape": "C5 on C4 axial; C8 on C9 equatorial; S3 on C4 equatorial; C10 on C9 axial", "delta_e_kcal_per_mol": 0.00}
{"conformer": "2", "shape": "C5 on C4 equatorial; C8 on C9 axial; S3 on C4 axial; C10 on C9 equatorial", "delta_e_kcal_per_mol": 1.09}
{"conformer": "3", "shape": "differs in other angles", "delta_e_kcal_per_mol": 4.57}

CO[C@@H]1CC[C@@H](c2ccc(Cl)cc2)C1=O

{"conformer": "1", "shape": "C1-O2-C3-C4 -162°; C5-C6-C7-C8 -5°", "delta_e_kcal_per_mol": 0.00}
{"conformer": "2", "shape": "C1-O2-C3-C4 -174°; C5-C6-C7-C8 105°", "delta_e_kcal_per_mol": 1.03}
{"conformer": "3", "shape": "C1-O2-C3-C4 -74°; C5-C6-C7-C8 175°", "delta_e_kcal_per_mol": 1.53}
{"conformer": "4", "shape": "C1-O2-C3-C4 66°; C5-C6-C7-C8 -180°", "delta_e_kcal_per_mol": 1.80}
{"conformer": "5", "shape": "C1-O2-C3-C4 -83°; C5-C6-C7-C8 6°", "delta_e_kcal_per_mol": 2.37}

CO[C@@H]1CC[C@H](c2ccc(Cl)cc2)C1=O

{"conformer": "1", "shape": "C1-O2-C3-C4 -174°; C5-C6-C7-C8 119°", "delta_e_kcal_per_mol": 0.00}
{"conformer": "2", "shape": "C1-O2-C3-C4 -163°; C5-C6-C7-C8 170°", "delta_e_kcal_per_mol": 1.84}
{"conformer": "3", "shape": "C1-O2-C3-C4 -162°; C5-C6-C7-C8 86°", "delta_e_kcal_per_mol": 1.92}
{"conformer": "4", "shape": "C1-O2-C3-C4 -80°; C5-C6-C7-C8 113°", "delta_e_kcal_per_mol": 2.49}

NC(=O)C[C@@H](N=O)c1ccco1

{"conformer": "1", "shape": "H13-N1-C2-O3 -10°; N1-C2-C4-C5 -150°; C2-C4-C5-N6 68°; C4-C5-N6-O7 0°; C4-C5-C8-C9 132°", "delta_e_kcal_per_mol": 0.00}
{"conformer": "2", "shape": "H13-N1-C2-O3 167°; N1-C2-C4-C5 108°; C2-C4-C5-N6 173°; C4-C5-N6-O7 3°; C4-C5-C8-C9 131°", "delta_e_kcal_per_mol": 0.66}
{"conformer": "3", "shape": "H13-N1-C2-O3 173°; N1-C2-C4-C5 137°; C2-C4-C5-N6 166°; C4-C5-N6-O7 2°; C4-C5-C8-C9 122°", "delta_e_kcal_per_mol": 0.72}
{"conformer": "4", "shape": "H13-N1-C2-O3 10°; N1-C2-C4-C5 100°; C2-C4-C5-N6 177°; C4-C5-N6-O7 -115°; C4-C5-C8-C9 141°", "delta_e_kcal_per_mol": 1.20}
{"conformer": "5", "shape": "H13-N1-C2-O3 -165°; N1-C2-C4-C5 -152°; C2-C4-C5-N6 67°; C4-C5-N6-O7 2°; C4-C5-C8-C9 -90°", "delta_e_kcal_per_mol": 1.28}

C=C(C)[C@@H](N)Cc1ccc(F)cc1

{"conformer": "1", "shape": "C1-C2-C4-N5 120°; C2-C4-N5-H20 -179°; C2-C4-C6-C7 175°; C4-C6-C7-C8 99°", "delta_e_kcal_per_mol": 0.00}
{"conformer": "2", "shape": "C1-C2-C4-N5 -13°; C2-C4-N5-H20 -53°; C2-C4-C6-C7 -68°; C4-C6-C7-C8 87°", "delta_e_kcal_per_mol": 0.56}
{"conformer": "3", "shape": "C1-C2-C4-N5 127°; C2-C4-N5-H20 -62°; C2-C4-C6-C7 65°; C4-C6-C7-C8 81°", "delta_e_kcal_per_mol": 0.88}
{"conformer": "4", "shape": "C1-C2-C4-N5 -117°; C2-C4-N5-H20 65°; C2-C4-C6-C7 174°; C4-C6-C7-C8 103°", "delta_e_kcal_per_mol": 1.30}
{"conformer": "5", "shape": "C1-C2-C4-N5 -34°; C2-C4-N5-H20 -56°; C2-C4-C6-C7 60°; C4-C6-C7-C8 77°", "delta_e_kcal_per_mol": 1.30}

C[C@@H](CN)c1ccc([N+](=O)[O-])cc1

{"conformer": "1", "shape": "C1-C2-C3-N4 -175°; C2-C3-N4-H20 175°; C1-C2-C5-C6 123°; C7-C8-N9-O10 179°", "delta_e_kcal_per_mol": 0.00}
{"conformer": "2", "shape": "C1-C2-C3-N4 65°; C2-C3-N4-H20 75°; C1-C2-C5-C6 -36°; C7-C8-N9-O10 -1°", "delta_e_kcal_per_mol": 0.49}
{"conformer": "3", "shape": "C1-C2-C3-N4 -62°; C2-C3-N4-H20 76°; C1-C2-C5-C6 123°; C7-C8-N9-O10 179°", "delta_e_kcal_per_mol": 0.95}
{"conformer": "4", "shape": "C1-C2-C3-N4 53°; C2-C3-N4-H20 163°; C1-C2-C5-C6 118°; C7-C8-N9-O10 -1°", "delta_e_kcal_per_mol": 1.30}